## Reaction enthalpies from bond strengths (computed, isolated molecules, 298.15 K, bond dissociation enthalpies in kcal/mol, machine-learned potential, ±0.5 kcal/mol)

O=C1OCC1c1ccccc1 + [H][H] -> O=C1CCO1 + c1ccccc1
Broken: C-C in O=C1OCC1c1ccccc1 102.2, H-H in [H][H] 104.1
Formed: C-H in O=C1CCO1 100.4, C-H in c1ccccc1 112.6
ΔH = 206.3 - 213.0 = -6.7 kcal/mol